A distorted molecule: calculated positions (pm), relaxed positions (pm), forces (nN, ±0.014) and work on the way back, half of force times distance (zJ); atoms in the order of the SMILES, hydrogens last

O=[N+]([O-])/C=C/C=C/C(F)(F)F

Positions:
O1 -307.0 -70.6 293.0
N2 -264.1 -85.2 182.6
O3 -324.6 -159.7 99.5
C4 -137.8 -33.6 146.0
C5 -77.6 -36.0 26.2
C6 51.9 20.7 0.7
C7 90.5 17.9 -116.9
C8 227.7 79.6 -163.7
F9 286.2 135.3 -56.1
F10 311.9 -17.4 -205.5
F11 214.0 166.9 -259.7
H12 -94.6 24.6 230.1
H13 -127.4 -86.3 -45.1
H14 97.4 82.4 75.5
H15 44.6 -41.6 -219.3

Relaxed positions:
O1 -304.3 -74.5 295.9
N2 -263.7 -88.8 181.3
O3 -322.1 -149.1 92.5
C4 -135.4 -27.2 151.9
C5 -82.4 -36.1 29.9
C6 45.2 24.2 -3.0
C7 98.3 15.1 -125.1
C8 229.6 76.1 -160.9
F9 286.2 140.1 -58.4
F10 315.9 -17.1 -202.9
F11 215.6 164.3 -260.6
H12 -93.0 22.8 237.3
H13 -137.0 -90.0 -46.4
H14 97.9 77.9 74.7
H15 49.0 -37.7 -205.7

Forces:
O1 0.081 1.832 3.078
N2 -2.809 -5.256 -4.621
O3 1.875 2.107 0.546
C4 2.949 3.632 2.078
C5 -0.237 0.506 5.519
C6 -5.267 0.829 8.356
C7 6.300 -1.863 -17.392
C8 -1.644 -2.784 3.230
F9 0.223 0.710 -0.808
F10 -0.804 0.644 -0.130
F11 0.070 0.828 -0.587
H12 -0.506 -1.036 -0.922
H13 -2.245 -2.611 -4.422
H14 0.696 -0.163 0.546
H15 1.323 2.624 5.531

Work:
O1 1
N2 12
O3 12
C4 21
C5 11
C6 4
C7 98
C8 8
F9 3
F10 -2
F11 -1
H12 -3
H13 18
H14 0
H15 46

Sum of the work: 228 zJ. Energy above the relaxed shape: 236 zJ